Conformers, computed (gas phase, atoms numbered as in the SMILES, hydrogens last, from a machine-learned potential, ±0.1 kcal/mol)

O/N=C/[C@@H]1CCOC[C@]2(F)CCCC[C@H]2S1

conformer: shape | ΔE (kcal/mol)
1: H17-O1-N2-C3 178°; N2-C3-C4-C5 -114°; C8 on C9 equatorial; F10 on C9 axial; S16 on C15 equatorial | 0.00
2: H17-O1-N2-C3 178°; N2-C3-C4-C5 17°; C8 on C9 equatorial; F10 on C9 axial; S16 on C15 equatorial | 0.98
3: H17-O1-N2-C3 178°; N2-C3-C4-C5 19° | 3.31
4: H17-O1-N2-C3 -1°; N2-C3-C4-C5 18°; C8 on C9 equatorial; F10 on C9 axial; S16 on C15 equatorial | 5.20

O/N=C\[C@@H]1CCOC[C@@]2(F)CCCC[C@@H]2S1

1: H17-O1-N2-C3 -178°; N2-C3-C4-C5 -87°; C8 on C9 equatorial; F10 on C9 axial; S16 on C15 equatorial | 0.00
2: H17-O1-N2-C3 180°; N2-C3-C4-C5 -148°; C8 on C9 equatorial; F10 on C9 axial; S16 on C15 equatorial | 0.06
3: H17-O1-N2-C3 176°; N2-C3-C4-C5 67°; C8 on C9 equatorial; F10 on C9 axial; S16 on C15 equatorial | 1.47
4: H17-O1-N2-C3 -178°; N2-C3-C4-C5 -82°; C8 on C9 equatorial; F10 on C9 axial; S16 on C15 equatorial | 1.80